# Computed electron affinities of radicals (isolated molecules, 298.15 K, ±0.5 kcal/mol)

radical: anion, electron affinity (kcal/mol)
- CC(C)C1CCC[C](C#N)C1: CC(C)C1CCC[C-](C#N)C1, 29.7
- CC(C)C1CCC[C](C(=O)O)C1: CC(C)C1CCC[C-](C(=O)O)C1, 36.7
- CC(C)(C)C1CCCC([O])C1: CC(C)(C)C1CCCC([O-])C1, 46.2
- CC(C)(C)C1CCCC([S])C1: CC(C)(C)C1CCCC([S-])C1, 49.5
- CC(C)C1CCCC(C([O])=O)C1: CC(C)C1CCCC(C(=O)[O-])C1, 79.1